One bond to hydrogen stretched or pressed: computed positions (Å) and forces (kJ/mol/Å, ±0.9); atoms in the order of the SMILES, hydrogens last

molecule	bond	relaxed length (Å)	length (Å)	force on H, away from its neighbour (kJ/mol/Å)	energy above the relaxed shape (kJ/mol)
CC(=O)COC(=O)Cc1ccncc1	C1–H16	1.090	1.198	-255.7	15.3

## CC(=O)COC(=O)Cc1ccncc1

atom x y z Fx Fy Fz
C1 -1.903 0.703 -0.811 87.8 -198.5 -66.2
C2 -1.498 1.797 -1.755 9.4 -9.5 -3.1
O3 -2.288 2.538 -2.291 -3.8 0.8 0.9
C4 -0.022 1.989 -2.083 -0.5 -3.5 -1.4
O5 0.846 1.044 -1.451 0.8 1.4 0.5
C6 1.172 1.323 -0.176 -1.1 3.5 2.4
O7 0.797 2.303 0.414 1.0 -2.4 -2.1
C8 1.997 0.213 0.426 -0.2 -1.1 -0.5
C9 1.060 -0.866 0.910 0.7 2.0 2.1
C10 0.845 -2.027 0.177 -0.6 0.5 0.1
C11 -0.072 -2.959 0.648 -0.7 -3.2 -1.2
N12 -0.775 -2.809 1.773 -0.3 0.2 0.3
C13 -0.561 -1.690 2.469 0.1 0.1 -1.5
C14 0.334 -0.699 2.085 -0.4 -0.5 0.8
H15 -2.986 0.634 -0.796 3.5 -7.5 -2.1
H16 -1.418 -0.342 -1.140 -102.8 223.2 70.6
H17 -1.534 0.930 0.190 5.3 -8.5 -0.5
H18 0.109 1.839 -3.151 -0.2 0.3 0.7
H19 0.259 3.004 -1.817 0.5 1.6 1.0
H20 2.560 0.632 1.256 -0.4 -0.1 -1.0
H21 2.679 -0.186 -0.322 0.4 0.3 -0.2
H22 1.376 -2.205 -0.748 0.8 -0.2 -0.3
H23 -0.252 -3.872 0.094 0.2 1.4 0.6
H24 -1.137 -1.579 3.379 0.1 -0.1 0.5
H25 0.456 0.190 2.689 0.3 -0.2 -0.5